Proton affinities of COc1ccc(C)cc1 (calculated, isolated molecules, 298.15 K, machine-learned potential, ±2 kJ/mol)

| ion formed | atom | proton affinity (kJ/mol) |
| --- | --- | --- |
| C[OH+]c1ccc(C)cc1 | O | 794 |